**Conformers (computed, gas phase, atoms numbered as in the SMILES, hydrogens last, machine-learned potential, ±0.4 kJ/mol)**

C=Cc1cc(B(O)O)cc(S(N)(=O)=O)c1:

conformer  shape                                                                                          energy above the lowest (kJ/mol)
1          C1-C2-C3-C4 169°; C4-C5-B6-O7 -168°; C5-B6-O7-H20 4°; C5-B6-O8-H21 -179°; C9-C10-S11-N12 87°   0.00
2          C1-C2-C3-C4 1°; C4-C5-B6-O7 180°; C5-B6-O7-H20 179°; C5-B6-O8-H21 -180°; C9-C10-S11-N12 86°    8.39
3          C1-C2-C3-C4 -173°; C4-C5-B6-O7 0°; C5-B6-O7-H20 180°; C5-B6-O8-H21 -179°; C9-C10-S11-N12 -83°  8.48
4          C1-C2-C3-C4 13°; C4-C5-B6-O7 -148°; C5-B6-O7-H20 5°; C5-B6-O8-H21 6°; C9-C10-S11-N12 91°       13.49

C=Cc1cc(B(O)O)cc2ccc(OC)nc12:

conformer  shape                                                                                            energy above the lowest (kJ/mol)
1          C1-C2-C3-C4 28°; C4-C5-B6-O7 -177°; C5-B6-O7-H22 -180°; C5-B6-O8-H23 1°; C12-C13-O14-C15 -180°   0.00
2          C1-C2-C3-C4 -23°; C4-C5-B6-O7 0°; C5-B6-O7-H22 -180°; C5-B6-O8-H23 -180°; C12-C13-O14-C15 -180°  8.35
3          C1-C2-C3-C4 179°; C4-C5-B6-O7 0°; C5-B6-O7-H22 180°; C5-B6-O8-H23 179°; C12-C13-O14-C15 -179°    12.14
4          C1-C2-C3-C4 21°; C4-C5-B6-O7 -1°; C5-B6-O7-H22 179°; C5-B6-O8-H23 179°; C12-C13-O14-C15 -1°      32.42

C=Cc1cc(Br)c([Si](C)(C)C)c(C=C)c1:

conformer  shape                                                      energy above the lowest (kJ/mol)
1          C1-C2-C3-C4 -13°; C5-C7-Si8-C9 57°; C7-C12-C13-C14 139°    0.00
2          C1-C2-C3-C4 178°; C5-C7-Si8-C9 175°; C7-C12-C13-C14 137°   0.16
3          C1-C2-C3-C4 -173°; C5-C7-Si8-C9 169°; C7-C12-C13-C14 139°  0.85
4          C1-C2-C3-C4 179°; C5-C7-Si8-C9 -58°; C7-C12-C13-C14 135°   0.95
5          C1-C2-C3-C4 171°; C5-C7-Si8-C9 80°; C7-C12-C13-C14 75°     9.30

C=Cc1cc(Br)cc(C#N)c1:

conformer  shape              energy above the lowest (kJ/mol)
1          C1-C2-C3-C4 9°     0.00
2          C1-C2-C3-C4 -172°  0.08

C=Cc1cc(Br)ccc1O:

conformer  shape                                 energy above the lowest (kJ/mol)
1          C1-C2-C3-C4 141°; C8-C9-O10-H17 171°  0.00
2          C1-C2-C3-C4 21°; C8-C9-O10-H17 2°     0.96
3          C1-C2-C3-C4 -180°; C8-C9-O10-H17 -1°  2.87

C=Cc1cc(Br)n([C@@H](O)c2nnno2)c1:

conformer  shape                                                                     energy above the lowest (kJ/mol)
1          C1-C2-C3-C4 -1°; C5-N7-C8-O9 92°; N7-C8-O9-H21 78°; N7-C8-C10-N11 -100°   0.00
2          C1-C2-C3-C4 -1°; C5-N7-C8-O9 -67°; N7-C8-O9-H21 83°; N7-C8-C10-N11 -136°  2.47
3          C1-C2-C3-C4 -1°; C5-N7-C8-O9 122°; N7-C8-O9-H21 -64°; N7-C8-C10-N11 105°  4.28
4          C1-C2-C3-C4 0°; C5-N7-C8-O9 -67°; N7-C8-O9-H21 66°; N7-C8-C10-N11 43°     4.77